Bond strengths, computed (gas phase, 298.15 K, some bonds left out, ±0.02 eV)

COC(=O)COC(=O)C(O)C=O

bond: radicals formed, bond dissociation enthalpy (eV)
- C-O: methyl radical ([CH3]) + [O]C(=O)COC(=O)C(O)C=O, 3.948
- C-O: methoxy radical (C[O]) + O=[C]COC(=O)C(O)C=O, 4.399
- C-C: CO[C]=O + [CH2]OC(=O)C(O)C=O, 4.001
- C-O: [CH2]C(=O)OC + [O]C(=O)C(O)C=O, 3.716
- C-O: COC(=O)C[O] + O=[C]C(O)C=O, 4.420
- C-C: COC(=O)CO[C]=O + O=C[CH]O, 3.128
- C-O: COC(=O)COC(=O)[CH]C=O + hydroxyl radical ([OH]), 3.723
- C-C: COC(=O)COC(=O)[CH]O + formyl radical ([CH]=O), 2.894
- C-H: [CH2]OC(=O)COC(=O)C(O)C=O + hydrogen atom ([H]), 4.349
- C-H: COC(=O)[CH]OC(=O)C(O)C=O + hydrogen atom ([H]), 4.182
- C-H: COC(=O)COC(=O)[C](O)C=O + hydrogen atom ([H]), 3.367
- O-H: COC(=O)COC(=O)C([O])C=O + hydrogen atom ([H]), 4.827
- C-H: COC(=O)COC(=O)C(O)[C]=O + hydrogen atom ([H]), 3.973

COC(=O)COC(=O)C(O)CN

- C-O: methyl radical ([CH3]) + NCC(O)C(=O)OCC([O])=O, 3.873
- C-O: methoxy radical (C[O]) + NCC(O)C(=O)OC[C]=O, 4.361
- C-C: CO[C]=O + [CH2]OC(=O)C(O)CN, 3.935
- C-O: [CH2]C(=O)OC + NCC(O)C([O])=O, 3.602
- C-O: COC(=O)C[O] + NCC(O)[C]=O, 4.447
- C-C: COC(=O)CO[C]=O + NC[CH]O, 3.881
- C-O: COC(=O)COC(=O)[CH]CN + hydroxyl radical ([OH]), 3.933
- C-C: COC(=O)COC(=O)[CH]O + [CH2]N, 3.031
- C-N: [CH2]C(O)C(=O)OCC(=O)OC + amino radical ([NH2]), 3.815
- C-H: [CH2]OC(=O)COC(=O)C(O)CN + hydrogen atom ([H]), 4.279
- C-H: COC(=O)[CH]OC(=O)C(O)CN + hydrogen atom ([H]), 4.094
- C-H: COC(=O)COC(=O)[C](O)CN + hydrogen atom ([H]), 3.727
- O-H: COC(=O)COC(=O)C([O])CN + hydrogen atom ([H]), 4.772
- C-H: COC(=O)COC(=O)C(O)[CH]N + hydrogen atom ([H]), 4.026
- N-H: COC(=O)COC(=O)C(O)C[NH] + hydrogen atom ([H]), 4.417

COC(=O)COC(=O)C(O)Cl

- C-O: methyl radical ([CH3]) + [O]C(=O)COC(=O)C(O)Cl, 3.940
- C-O: methoxy radical (C[O]) + O=[C]COC(=O)C(O)Cl, 4.381
- C-C: CO[C]=O + [CH2]OC(=O)C(O)Cl, 3.962
- C-O: COC(=O)C[O] + O=[C]C(O)Cl, 4.504
- C-C: COC(=O)CO[C]=O + O[CH]Cl, 3.861
- C-O: COC(=O)COC(=O)[CH]Cl + hydroxyl radical ([OH]), 3.933
- C-Cl: COC(=O)COC(=O)[CH]O + chlorine atom ([Cl]), 3.004
- C-H: [CH2]OC(=O)COC(=O)C(O)Cl + hydrogen atom ([H]), 4.346
- C-H: COC(=O)[CH]OC(=O)C(O)Cl + hydrogen atom ([H]), 4.115
- C-H: COC(=O)COC(=O)[C](O)Cl + hydrogen atom ([H]), 3.892
- O-H: COC(=O)COC(=O)C([O])Cl + hydrogen atom ([H]), 4.829

COC(=O)COC(=O)C(O)F

- C-O: methyl radical ([CH3]) + [O]C(=O)COC(=O)C(O)F, 3.942
- C-O: methoxy radical (C[O]) + O=[C]COC(=O)C(O)F, 4.381
- C-C: CO[C]=O + [CH2]OC(=O)C(O)F, 3.961
- C-O: COC(=O)C[O] + O=[C]C(O)F, 4.485
- C-C: COC(=O)CO[C]=O + O[CH]F, 3.971
- C-O: COC(=O)COC(=O)[CH]F + hydroxyl radical ([OH]), 4.233
- C-F: COC(=O)COC(=O)[CH]O + fluorine atom ([F]), 4.430
- C-H: [CH2]OC(=O)COC(=O)C(O)F + hydrogen atom ([H]), 4.344
- C-H: COC(=O)[CH]OC(=O)C(O)F + hydrogen atom ([H]), 4.120
- C-H: COC(=O)COC(=O)[C](O)F + hydrogen atom ([H]), 3.985
- O-H: COC(=O)COC(=O)C([O])F + hydrogen atom ([H]), 4.715

COC(=O)COC(=O)C(O)NC(C)=O

- C-O: methyl radical ([CH3]) + CC(=O)NC(O)C(=O)OCC([O])=O, 3.903
- C-O: methoxy radical (C[O]) + CC(=O)NC(O)C(=O)OC[C]=O, 4.363
- C-C: CO[C]=O + [CH2]OC(=O)C(O)NC(C)=O, 3.922
- C-O: [CH2]C(=O)OC + CC(=O)NC(O)C([O])=O, 3.651
- C-O: COC(=O)C[O] + CC(=O)NC(O)[C]=O, 4.452
- C-C: COC(=O)CO[C]=O + CC(=O)N[CH]O, 3.715
- C-O: COC(=O)COC(=O)[CH]NC(C)=O + hydroxyl radical ([OH]), 3.511
- C-N: COC(=O)COC(=O)[CH]O + CC([NH])=O, 3.596
- C-N: COC(=O)COC(=O)C([NH])O + acetyl radical (C[C]=O), 4.216
- C-C: COC(=O)COC(=O)C(O)N[C]=O + methyl radical ([CH3]), 3.892
- C-H: [CH2]OC(=O)COC(=O)C(O)NC(C)=O + hydrogen atom ([H]), 4.336
- C-H: COC(=O)[CH]OC(=O)C(O)NC(C)=O + hydrogen atom ([H]), 4.085
- C-H: COC(=O)COC(=O)[C](O)NC(C)=O + hydrogen atom ([H]), 3.436
- O-H: COC(=O)COC(=O)C([O])NC(C)=O + hydrogen atom ([H]), 4.729
- N-H: COC(=O)COC(=O)C(O)[N]C(C)=O + hydrogen atom ([H]), 4.679
- C-H: [CH2]C(=O)NC(O)C(=O)OCC(=O)OC + hydrogen atom ([H]), 4.230

COC(=O)COC(=O)C(O)OC

- C-O: methyl radical ([CH3]) + COC(O)C(=O)OCC([O])=O, 3.915
- C-O: methoxy radical (C[O]) + COC(O)C(=O)OC[C]=O, 4.367
- C-C: CO[C]=O + [CH2]OC(=O)C(O)OC, 3.950
- C-O: COC(=O)C[O] + COC(O)[C]=O, 4.488
- C-C: COC(=O)CO[C]=O + CO[CH]O, 3.907
- C-O: CO[CH]C(=O)OCC(=O)OC + hydroxyl radical ([OH]), 3.924
- C-O: COC(=O)COC(=O)[CH]O + methoxy radical (C[O]), 3.283
- C-O: COC(=O)COC(=O)C([O])O + methyl radical ([CH3]), 3.700
- C-H: [CH2]OC(=O)COC(=O)C(O)OC + hydrogen atom ([H]), 4.365
- C-H: COC(=O)[CH]OC(=O)C(O)OC + hydrogen atom ([H]), 4.082
- C-H: CO[C](O)C(=O)OCC(=O)OC + hydrogen atom ([H]), 3.710
- O-H: COC(=O)COC(=O)C([O])OC + hydrogen atom ([H]), 4.724
- C-H: [CH2]OC(O)C(=O)OCC(=O)OC + hydrogen atom ([H]), 4.256